Reaction energies, calculated (gas phase, 298.15 K, from a machine-learned potential, ±4 kJ/mol)

reaction,type,reaction enthalpy (kJ/mol),Gibbs energy of reaction (kJ/mol),log10 K
CO + Nc1cccc2c(C(=O)O)coc12 ⇌ COC(=O)c1coc2c(N)cccc12 + O,reverse of the hydrolysis of the C(=O)-O bond,-20,-15,2.7
COC(=O)c1c([N+](=O)[O-])oc2c(N)cccc12 + O ⇌ COC(=O)c1coc2c(N)cccc12 + O[N+](=O)[O-],reverse of the nitration of the aromatic ring with nitric acid,78,73,-12.8
O=C(OCCl)c1conn1 + Cl ⇌ COC(=O)c1conn1 + ClCl,reverse of the chlorination of a saturated carbon,114,111,-19.5
COC=O + Cc1conn1 ⇌ COC(=O)c1conn1 + C,reverse of the exchange of groups with methane,-21,-12,2.1
CC#N + COC(=O)c1n[nH]c(OCCCCO)n1 ⇌ COC(=O)c1n[nH]c(OCC(C#N)CCO)n1 + C,reverse of the exchange of groups with methane,-21,-11,2.0
C#N + COC(=O)c1n[nH]c(OCC(C)CCO)n1 ⇌ COC(=O)c1n[nH]c(OCC(C#N)CCO)n1 + C,reverse of the exchange of groups with methane,-51,-46,8.0